**Heats of reaction (calculated, isolated molecules, 298.15 K, machine-learned potential, ±0.6 kcal/mol)**

reaction: type | heat of reaction (kcal/mol)
- C=CC(NC=C[SiH3])[N+](=O)[O-] + [H][H] ⇌ C=CC(NCC[SiH3])[N+](=O)[O-]: hydrogenation of the C=C bond | -22.8